One bond to hydrogen stretched or pressed: calculated positions (Å) and forces (eV/Å, ±0.009); atoms in the order of the SMILES, hydrogens last

molecule,bond,relaxed length (Å),length (Å),"force on H, away from its neighbour (eV/Å)",energy above the relaxed shape (eV)
O=C1OC[C@H]([C@@H]2CO2)[C@@H]1[C@H]1CO1,C10–H20,1.085,1.411,-4.476,0.992
CP(C)CC(=O)C(=O)Cc1ccc(C#N)cc1,C4–H24,1.088,0.957,6.481,0.373
NCCCCBr,C5–H16,1.084,1.410,-4.587,1.013

O=C1OC[C@H]([C@@H]2CO2)[C@@H]1[C@H]1CO1:

{"atoms": ["O", "C", "O", "C", "C", "C", "C", "O", "C", "C", "C", "O", "H", "H", "H", "H", "H", "H", "H", "H", "H", "H"],
 "positions": [[-0.375, 3.034, 0.951], [0.075, 2.091, 0.367], [0.757, 2.205, -0.789], [1.075, 0.908, -1.315], [1.035, -0.044, -0.118], [0.748, -1.458, -0.519], [1.286, -2.586, 0.24], [1.876, -2.193, -1.002], [-0.011, 0.627, 0.785], [-1.402, 0.076, 0.597], [-2.602, 0.903, 0.518], [-2.011, 0.344, -0.668], [0.321, 0.644, -2.057], [2.052, 0.97, -1.782], [2.005, -0.024, 0.382], [-0.156, -1.616, -1.099], [1.895, -2.387, 1.114], [0.775, -3.539, 0.219], [0.246, 0.557, 1.841], [-1.559, -1.257, 1.031], [-2.516, 1.976, 0.611], [-3.552, 0.462, 0.792]],
 "forces": [[0.009, -0.006, 0.012], [-0.048, 0.055, -0.061], [-0.014, -0.008, 0.034], [0.022, -0.021, -0.011], [0.038, 0.009, -0.004], [-0.013, -0.059, 0.011], [0.007, 0.047, 0.011], [0.034, 0.014, -0.023], [-0.01, -0.365, 0.081], [-0.677, -3.571, 0.832], [-0.125, -0.166, 0.186], [0.276, -0.179, 0.267], [0.001, 0.004, -0.002], [-0.013, 0.001, 0.0], [-0.025, 0.008, -0.01], [0.011, 0.008, 0.016], [-0.011, -0.008, -0.017], [-0.013, -0.014, -0.001], [-0.014, -0.005, 0.003], [0.533, 4.244, -1.322], [0.009, 0.001, 0.005], [0.022, 0.012, -0.008]]}

CP(C)CC(=O)C(=O)Cc1ccc(C#N)cc1:

{"atoms": ["C", "P", "C", "C", "C", "O", "C", "O", "C", "C", "C", "C", "C", "C", "N", "C", "C", "H", "H", "H", "H", "H", "H", "H", "H", "H", "H", "H", "H", "H", "H"],
 "positions": [[1.911, -0.52, -0.937], [2.168, 1.04, -1.874], [1.885, 2.253, -0.529], [0.569, 1.194, -2.835], [-0.645, 1.055, -1.99], [-1.166, 1.971, -1.385], [-1.261, -0.352, -1.862], [-0.897, -1.246, -2.589], [-2.303, -0.531, -0.778], [-1.59, -0.712, 0.54], [-1.339, 0.378, 1.374], [-0.62, 0.214, 2.549], [-0.143, -1.05, 2.899], [0.607, -1.221, 4.111], [1.212, -1.355, 5.09], [-0.393, -2.148, 2.074], [-1.112, -1.972, 0.902], [2.82, -0.715, -0.37], [1.757, -1.346, -1.629], [1.075, -0.477, -0.237], [2.716, 2.17, 0.17], [1.884, 3.263, -0.935], [0.951, 2.088, 0.009], [0.591, 0.523, -3.517], [0.583, 2.186, -3.282], [-2.883, -1.417, -1.026], [-2.945, 0.345, -0.741], [-1.696, 1.358, 1.09], [-0.425, 1.058, 3.196], [-0.024, -3.124, 2.354], [-1.297, -2.819, 0.254]],
 "forces": [[-0.023, 0.01, -0.003], [-0.013, 0.049, 0.053], [0.011, 0.019, -0.03], [-0.202, 4.331, 4.413], [0.001, 0.13, 0.098], [-0.016, -0.033, 0.006], [-0.001, 0.04, 0.02], [0.032, -0.005, -0.036], [0.0, -0.025, 0.007], [-0.006, 0.005, -0.01], [0.01, 0.0, 0.015], [0.0, 0.018, 0.004], [0.021, -0.011, 0.032], [-0.024, 0.01, -0.024], [0.007, -0.004, 0.0], [-0.001, 0.001, 0.004], [-0.004, -0.015, -0.028], [0.011, -0.005, 0.004], [0.0, -0.01, 0.004], [0.002, -0.001, -0.004], [0.017, 0.005, 0.021], [-0.001, -0.02, 0.004], [-0.008, -0.005, -0.002], [0.189, -4.542, -4.62], [0.001, 0.042, 0.073], [-0.001, 0.009, 0.0], [-0.001, 0.002, -0.002], [-0.004, -0.001, -0.005], [0.0, -0.009, -0.004], [0.001, 0.003, -0.002], [0.002, 0.01, 0.009]]}

NCCCCBr:

{"atoms": ["N", "C", "C", "C", "C", "Br", "H", "H", "H", "H", "H", "H", "H", "H", "H", "H"],
 "positions": [[0.806, 1.75, 0.285], [1.288, 0.379, 0.108], [0.426, -0.367, -0.898], [-1.064, -0.358, -0.568], [-1.402, -0.81, 0.835], [-0.794, -2.633, 1.191], [0.908, 2.265, -0.581], [1.368, 2.236, 0.972], [2.333, 0.324, -0.217], [1.237, -0.121, 1.076], [0.562, 0.077, -1.888], [0.782, -1.395, -0.964], [-1.451, 0.658, -0.658], [-1.598, -0.981, -1.287], [-2.473, -0.834, 1.003], [-0.789, -0.005, 1.817]],
 "forces": [[0.025, -0.014, -0.014], [0.045, 0.018, 0.029], [0.007, 0.009, -0.036], [0.18, 0.164, 0.261], [1.82, 2.076, 2.733], [-0.014, 0.132, 0.0], [-0.001, 0.009, -0.003], [-0.002, -0.005, -0.001], [-0.016, 0.002, -0.016], [0.005, 0.007, -0.033], [-0.006, -0.006, 0.012], [0.005, -0.001, 0.003], [-0.005, 0.006, -0.003], [-0.024, -0.043, 0.058], [0.087, 0.153, 0.227], [-2.106, -2.506, -3.217]]}